## Computed enthalpies of isomers (isolated molecules, 298.15 K)

### C4H4N2O2S2 (±0.5 kcal/mol)

isomer: ΔH relative to the lowest isomer listed (kcal/mol)
O=C(O)CSc1nncs1: 0.0
CSc1nc([N+](=O)[O-])cs1: 60.5
CSc1csc([N+](=O)[O-])n1: 65.2

### C7H7NO3 (±0.2 kcal/mol)

C#C[C@H]1COC(=O)[C@@H]1C(N)=O: 0.0
C#C[C@H]1COC(=O)[C@H]1C(N)=O: 1.3

### C6H13NOS (±0.19 kcal/mol)

C=CCC[C@H](N)[S@](C)=O: 0.0
C=CCC[C@H](N)[S@@](C)=O: 1.5

### C4H5FN2 (±0.17 kcal/mol)

N#CC/N=C/CF: 0.0
N#CC/N=C\CF: 2.5

### C9H14N2O2 (±0.6 kcal/mol)

NC(=O)N1CC[C@H](C2CC2)CC1=O: 0.0
NC[C@H]1C(=O)NC(=O)[C@@H]1C1CCC1: 6.7
CC(=O)CCN(C)C(=O)CCC#N: 11.6
CCc1c[nH]nc1C(=O)OC(C)C: 12.5
COC[C@](N)(O)c1ccc(N)cc1: 17.5
C=C[C@H](N/C=C\C(C)=O)NC(C)=O: 20.4
CO[C@](O)(CCN)c1ccncc1: 22.2
C=C[C@H]1CCN(NC(C)=O)C(=O)C1: 24.9
CC(=O)NCC(=O)/N=C/C1CCC1: 28.2
CC#CCC(=O)N(C)CNC(C)=O: 33.0
COc1cc(N)cc(CN)c1OC: 36.8
c1onnc1OCC1CCCCC1: 62.1

### C3H6BrNS (±0.3 kcal/mol)

CS[N@]1C[C@H]1Br: 0.0
CS[C@H]1C[N@]1Br: 7.1

### C10H16N4O (±0.2 kcal/mol)

NN[C@H]1CC[C@@H]([C@H](O)c2cnccn2)C1: 0.0
NN[C@H]1CC[C@@H]([C@@H](O)c2cnccn2)C1: 0.1
NN[C@H]1CC[C@H]([C@H](O)c2cnccn2)C1: 2.9
NN[C@H]1CC[C@H]([C@@H](O)c2cnccn2)C1: 3.5

### C5H6F3NO3 (±0.2 kcal/mol)

CC(=O)O[C@H]1C[N@]1OC(F)(F)F: 0.0
CC(=O)O[C@H]1C[N@@]1OC(F)(F)F: 2.6